Computed forces (eV/Å, ±0.009) and positions (Å), distorted molecules. Atoms in the order of the SMILES, hydrogens last

N#Cc1ccc(CC(=O)Br)cc1

Energy above the relaxed shape: 4.176 eV

| atom | Fx (eV/Å) | Fy (eV/Å) | Fz (eV/Å) | x (Å) | y (Å) | z (Å) |
| --- | --- | --- | --- | --- | --- | --- |
| N1 | -3.230 | -3.599 | -2.529 | -2.768 | -3.299 | -1.775 |
| C2 | 3.436 | 3.403 | 2.129 | -2.098 | -2.610 | -1.206 |
| C3 | 3.095 | -6.639 | -4.476 | -1.283 | -1.545 | -0.641 |
| C4 | -3.323 | 0.441 | 0.931 | 0.155 | -1.621 | -0.864 |
| C5 | 10.745 | -12.710 | -9.051 | 0.803 | -0.561 | -0.240 |
| C6 | -5.967 | 12.155 | 8.001 | 0.359 | 0.261 | 0.511 |
| C7 | -6.111 | 4.881 | -2.985 | 1.257 | 1.350 | 1.180 |
| C8 | -1.013 | -3.185 | 1.029 | 1.785 | 2.417 | 0.044 |
| O9 | 0.743 | 1.092 | -0.651 | 2.846 | 2.222 | -0.411 |
| Br10 | 0.657 | -0.355 | 0.591 | 0.375 | 3.576 | -0.805 |
| C11 | -2.611 | -3.538 | -0.496 | -1.025 | 0.434 | 0.595 |
| C12 | 0.322 | 8.648 | 5.676 | -1.943 | -0.671 | -0.009 |
| H13 | 0.363 | 1.259 | 0.188 | 0.503 | -2.570 | -1.315 |
| H14 | -2.872 | 1.440 | 0.342 | 2.018 | -0.817 | -0.327 |
| H15 | 0.456 | -1.600 | -0.756 | 0.703 | 2.061 | 1.892 |
| H16 | 5.026 | -2.268 | 2.506 | 1.977 | 0.883 | 1.615 |
| H17 | -0.060 | 0.766 | 0.112 | -1.492 | 1.065 | 1.315 |
| H18 | 0.343 | -0.191 | -0.560 | -2.993 | -0.645 | 0.279 |

C1=C(C2CCC2)C1

Energy above the relaxed shape: 3.065 eV

| atom | Fx (eV/Å) | Fy (eV/Å) | Fz (eV/Å) | x (Å) | y (Å) | z (Å) |
| --- | --- | --- | --- | --- | --- | --- |
| C1 | 0.256 | 1.776 | -1.476 | -0.499 | -2.283 | -0.530 |
| C2 | -0.320 | -2.997 | -1.619 | -0.183 | -1.029 | -0.630 |
| C3 | 1.419 | 2.787 | -4.416 | 0.492 | 0.107 | -0.124 |
| C4 | 12.008 | 4.906 | -2.397 | -0.533 | 1.252 | 0.059 |
| C5 | 0.014 | 2.240 | 1.660 | 0.515 | 1.690 | 1.223 |
| C6 | -0.463 | 1.705 | -1.190 | 1.053 | 0.236 | 1.267 |
| C7 | -3.229 | 3.199 | 1.679 | -0.937 | -1.783 | -1.846 |
| H8 | 0.279 | -2.683 | 1.731 | -0.406 | -3.169 | -0.067 |
| H9 | -1.543 | -1.539 | 1.925 | 1.255 | 0.585 | -0.961 |
| H10 | -10.344 | -4.141 | 5.670 | -1.248 | 0.947 | 0.484 |
| H11 | -0.220 | 0.221 | -1.318 | -0.709 | 2.058 | -0.598 |
| H12 | -2.550 | -2.570 | 0.454 | 1.385 | 2.559 | 0.952 |
| H13 | 0.739 | 0.067 | -1.631 | 0.034 | 1.975 | 2.233 |
| H14 | 0.600 | -0.310 | 1.167 | 0.382 | -0.385 | 1.832 |
| H15 | 0.136 | -1.210 | 0.445 | 2.125 | 0.282 | 1.372 |
| H16 | 0.783 | -0.611 | -0.561 | -0.478 | -1.819 | -2.800 |
| H17 | 2.436 | -0.843 | -0.125 | -2.085 | -1.455 | -1.914 |

CN(C)[C@H]1COOO1

Energy above the relaxed shape: 0.223 eV

| atom | Fx (eV/Å) | Fy (eV/Å) | Fz (eV/Å) | x (Å) | y (Å) | z (Å) |
| --- | --- | --- | --- | --- | --- | --- |
| C1 | 0.133 | 0.751 | -0.237 | 0.139 | 0.485 | -1.920 |
| N2 | 0.706 | 1.496 | 0.743 | -0.421 | 0.009 | -0.668 |
| C3 | 0.764 | -1.275 | 1.881 | -0.218 | -1.402 | -0.567 |
| C4 | -1.079 | -1.994 | -0.413 | 0.121 | 0.816 | 0.457 |
| C5 | 1.443 | 0.771 | 0.011 | -0.681 | 0.489 | 1.762 |
| O6 | -0.453 | 0.228 | -0.375 | 0.356 | 0.171 | 2.717 |
| O7 | -0.450 | -0.296 | 0.525 | 1.350 | -0.446 | 1.850 |
| O8 | -0.302 | 0.920 | -0.604 | 1.485 | 0.513 | 0.827 |
| H9 | 0.077 | -0.180 | 0.120 | 1.211 | 0.296 | -2.027 |
| H10 | -0.104 | -0.303 | -0.031 | 0.009 | 1.574 | -1.991 |
| H11 | -0.153 | -0.105 | -0.044 | -0.366 | 0.027 | -2.763 |
| H12 | -0.297 | 0.458 | -0.336 | 0.844 | -1.736 | -0.552 |
| H13 | -0.080 | 0.505 | -0.615 | -0.598 | -1.832 | 0.387 |
| H14 | -0.410 | -0.331 | -0.723 | -0.719 | -1.897 | -1.363 |
| H15 | 0.251 | -0.025 | 0.204 | 0.069 | 1.856 | 0.146 |
| H16 | 0.265 | 0.038 | 0.241 | -1.238 | 1.359 | 2.105 |
| H17 | -0.313 | -0.658 | -0.346 | -1.357 | -0.327 | 1.654 |

c1ccoc1

Energy above the relaxed shape: 1.738 eV

| atom | Fx (eV/Å) | Fy (eV/Å) | Fz (eV/Å) | x (Å) | y (Å) | z (Å) |
| --- | --- | --- | --- | --- | --- | --- |
| C1 | 0.751 | 3.459 | -3.584 | 0.280 | 0.959 | 0.234 |
| C2 | 1.068 | 0.484 | 15.601 | -0.008 | -0.197 | 0.789 |
| C3 | -1.573 | -4.567 | -5.045 | -0.322 | -1.181 | 0.105 |
| O4 | -0.083 | 0.150 | -2.192 | -0.263 | -0.696 | -1.163 |
| C5 | -0.033 | 0.206 | -1.392 | 0.106 | 0.609 | -1.062 |
| H6 | -0.044 | -0.214 | 0.239 | 0.571 | 1.926 | 0.600 |
| H7 | -0.124 | 0.374 | -3.764 | 0.032 | -0.329 | 2.071 |
| H8 | 0.059 | 0.157 | 0.265 | -0.603 | -2.213 | 0.200 |
| H9 | -0.021 | -0.050 | -0.128 | 0.199 | 1.142 | -1.989 |

COC(=O)[C@H](CC=O)OC(C)=O

Energy above the relaxed shape: 1.831 eV

| atom | Fx (eV/Å) | Fy (eV/Å) | Fz (eV/Å) | x (Å) | y (Å) | z (Å) |
| --- | --- | --- | --- | --- | --- | --- |
| C1 | -1.153 | 3.092 | -0.064 | 1.045 | 1.826 | -2.772 |
| O2 | 0.695 | 0.134 | -3.022 | 0.027 | 1.312 | -1.865 |
| C3 | -1.125 | -0.689 | 5.172 | 0.588 | 0.701 | -0.893 |
| O4 | -0.012 | -0.366 | -1.243 | 1.713 | 0.811 | -0.461 |
| C5 | 1.479 | -2.063 | -2.318 | -0.562 | 0.089 | 0.040 |
| C6 | -0.950 | -3.020 | 2.469 | -1.309 | 1.207 | 0.718 |
| C7 | -0.095 | -2.475 | -2.635 | -2.591 | 0.558 | 1.395 |
| O8 | 1.200 | 2.848 | 1.091 | -3.012 | -0.576 | 1.076 |
| O9 | 0.181 | -0.354 | -0.185 | 0.074 | -0.743 | 1.008 |
| C10 | -0.481 | 3.384 | 11.915 | 0.685 | -1.918 | 0.479 |
| C11 | 0.941 | 3.926 | 1.398 | 1.271 | -2.710 | 1.626 |
| O12 | 0.044 | -2.446 | -11.389 | 0.735 | -2.220 | -0.574 |
| H13 | -0.443 | -1.204 | -1.285 | 1.498 | 2.714 | -2.203 |
| H14 | 0.002 | -0.556 | 0.149 | 1.822 | 1.134 | -3.037 |
| H15 | 0.998 | -0.300 | 1.085 | 0.445 | 2.157 | -3.674 |
| H16 | 0.265 | 1.781 | 0.664 | -1.163 | -0.666 | -0.586 |
| H17 | -0.058 | 0.380 | -0.459 | -0.694 | 1.569 | 1.553 |
| H18 | -0.202 | 1.166 | -0.848 | -1.659 | 1.946 | 0.062 |
| H19 | -0.242 | 0.459 | 0.740 | -3.202 | 1.189 | 2.012 |
| H20 | -1.216 | -1.006 | -1.007 | 2.072 | -2.038 | 2.139 |
| H21 | -0.267 | -0.793 | 0.077 | 0.538 | -2.806 | 2.407 |
| H22 | 0.438 | -1.896 | -0.304 | 1.770 | -3.523 | 1.222 |

CP(C)/C=C/[C@H](C=O)C(=O)O

Energy above the relaxed shape: 8.056 eV

| atom | Fx (eV/Å) | Fy (eV/Å) | Fz (eV/Å) | x (Å) | y (Å) | z (Å) |
| --- | --- | --- | --- | --- | --- | --- |
| C1 | 5.957 | 2.422 | -5.006 | 0.715 | -3.245 | 0.422 |
| P2 | -0.091 | 0.617 | 3.219 | 1.586 | -1.808 | -0.546 |
| C3 | -6.458 | -12.305 | 7.003 | 2.352 | -0.957 | 0.976 |
| C4 | -1.840 | -9.204 | -5.359 | 0.245 | -0.634 | -0.654 |
| C5 | 0.002 | 5.322 | 2.367 | -0.089 | 0.483 | -0.255 |
| C6 | -0.426 | 1.472 | 5.101 | -1.158 | 1.333 | -0.679 |
| C7 | 1.583 | 8.636 | 2.481 | -0.799 | 2.148 | -1.752 |
| O8 | -1.091 | -2.376 | 0.599 | -0.594 | 3.397 | -1.734 |
| C9 | 7.942 | -5.144 | -5.633 | -1.828 | 2.149 | 0.598 |
| O10 | 3.645 | 1.825 | 6.749 | -1.167 | 2.484 | 1.451 |
| O11 | -7.293 | -1.037 | -7.176 | -2.867 | 2.512 | 0.197 |
| H12 | -4.761 | 3.202 | 6.893 | 0.315 | -2.967 | 1.209 |
| H13 | 2.151 | -2.139 | 0.140 | 1.547 | -3.705 | 0.802 |
| H14 | -2.803 | -2.966 | -3.022 | 0.186 | -3.683 | -0.271 |
| H15 | 1.615 | -0.310 | -4.066 | 1.686 | -0.776 | 2.150 |
| H16 | 7.050 | 11.145 | -3.388 | 2.872 | -0.287 | 0.751 |
| H17 | -1.736 | 0.683 | -0.757 | 3.214 | -1.657 | 1.389 |
| H18 | 2.123 | 2.094 | 1.689 | -0.616 | -1.274 | -1.410 |
| H19 | 1.538 | 0.691 | 1.235 | 0.484 | 1.004 | 0.440 |
| H20 | -4.587 | -3.716 | -2.048 | -1.794 | 0.765 | -1.138 |
| H21 | 1.292 | -3.375 | -5.284 | -0.504 | 1.782 | -2.595 |
| H22 | -3.813 | 4.464 | 4.260 | -3.374 | 3.031 | 0.667 |